Proton affinities of O=S(=O)(NC(F)(F)F)c1nnon1 (computed, gas phase, 298.15 K, from a machine-learned potential, ±2 kJ/mol)

| ion formed | atom | proton affinity (kJ/mol) |
| --- | --- | --- |
| O=S(=O)(NC(F)(F)F)c1non[nH+]1 | N | 718 |
| O=S(=O)(NC(F)(F)F)c1nno[nH+]1 | N | 701 |
| O=S(=[OH+])(NC(F)(F)F)c1nnon1 | O | 689 |
| O=S(=O)(NC(F)(F)F)c1n[nH+]on1 | N | 665 |